Conformers (calculated, gas phase, atoms numbered as in the SMILES, hydrogens last, ±0.004 eV):

C=CCC(=O)Nc1cccc(NC(C)=O)c1

{"conformer": "1", "shape": "C1-C2-C3-C4 -110°; C2-C3-C4-O5 -150°; C3-C4-N6-C7 177°; C4-N6-C7-C8 -179°; C10-C11-N12-C13 1°", "relative_energy_ev": 0.000}
{"conformer": "2", "shape": "C1-C2-C3-C4 -109°; C2-C3-C4-O5 -148°; C3-C4-N6-C7 177°; C4-N6-C7-C8 1°; C10-C11-N12-C13 -180°", "relative_energy_ev": 0.005}
{"conformer": "3", "shape": "C1-C2-C3-C4 -123°; C2-C3-C4-O5 -80°; C3-C4-N6-C7 -178°; C4-N6-C7-C8 -4°; C10-C11-N12-C13 179°", "relative_energy_ev": 0.053}
{"conformer": "4", "shape": "C1-C2-C3-C4 -124°; C2-C3-C4-O5 -75°; C3-C4-N6-C7 -177°; C4-N6-C7-C8 177°; C10-C11-N12-C13 0°", "relative_energy_ev": 0.054}
{"conformer": "5", "shape": "C1-C2-C3-C4 5°; C2-C3-C4-O5 -103°; C3-C4-N6-C7 -176°; C4-N6-C7-C8 176°; C10-C11-N12-C13 5°", "relative_energy_ev": 0.080}

CC(=O)NC[C@H](C)ON=O

{"conformer": "1", "shape": "C1-C2-N4-C5 -175°; C2-N4-C5-C6 76°; N4-C5-C6-C7 -179°; C5-C6-O8-N9 -106°; C6-O8-N9-O10 177°", "relative_energy_ev": 0.000}
{"conformer": "2", "shape": "C1-C2-N4-C5 -177°; C2-N4-C5-C6 77°; N4-C5-C6-C7 -178°; C5-C6-O8-N9 -104°; C6-O8-N9-O10 176°", "relative_energy_ev": 0.002}
{"conformer": "3", "shape": "C1-C2-N4-C5 179°; C2-N4-C5-C6 -102°; N4-C5-C6-C7 59°; C5-C6-O8-N9 -101°; C6-O8-N9-O10 178°", "relative_energy_ev": 0.033}
{"conformer": "4", "shape": "C1-C2-N4-C5 175°; C2-N4-C5-C6 -99°; N4-C5-C6-C7 58°; C5-C6-O8-N9 -96°; C6-O8-N9-O10 177°", "relative_energy_ev": 0.033}

N[C@H]1[C@H](C(=O)CS(N)(=O)=O)[C@H](F)C[C@@]2(Br)CSCC[C@H]12

{"conformer": "1", "shape": "H21-N1-C2-C3 60°; C2-C3-C4-O5 0°; C3-C4-C6-S7 -59°; C4-C6-S7-N8 -172°; C6-S7-N8-H27 112°; N1 on C2 equatorial; C4 on C3 equatorial; F12 on C11 axial; Br15 on C14 axial; C16 on C14 equatorial; C19 on C20 equatorial; C13 on C14 equatorial; Br15 on C14 axial; C2 on C20 equatorial; hydrogen bond N1-H···O5 2.18 Å", "relative_energy_ev": 0.000}
{"conformer": "2", "shape": "H21-N1-C2-C3 172°; C2-C3-C4-O5 141°; C3-C4-C6-S7 -163°; C4-C6-S7-N8 -60°; C6-S7-N8-H27 86°; N1 on C2 equatorial; C4 on C3 equatorial; F12 on C11 axial; Br15 on C14 axial; C16 on C14 equatorial; C19 on C20 equatorial; C13 on C14 equatorial; Br15 on C14 axial; C2 on C20 equatorial", "relative_energy_ev": 0.009}
{"conformer": "3", "shape": "H21-N1-C2-C3 166°; C2-C3-C4-O5 167°; C3-C4-C6-S7 -76°; C4-C6-S7-N8 -47°; C6-S7-N8-H27 99°; N1 on C2 equatorial; C4 on C3 equatorial; F12 on C11 axial; Br15 on C14 axial; C16 on C14 equatorial; C19 on C20 equatorial; C13 on C14 equatorial; Br15 on C14 axial; C2 on C20 equatorial", "relative_energy_ev": 0.054}
{"conformer": "4", "shape": "H21-N1-C2-C3 174°; C2-C3-C4-O5 -2°; C3-C4-C6-S7 -68°; C4-C6-S7-N8 79°; C6-S7-N8-H27 -128°; N1 on C2 equatorial; C4 on C3 equatorial; F12 on C11 axial; Br15 on C14 axial; C16 on C14 equatorial; C19 on C20 equatorial; C13 on C14 equatorial; Br15 on C14 axial; C2 on C20 equatorial; hydrogen bond N1-H···O5 2.21 Å", "relative_energy_ev": 0.084}
{"conformer": "5", "shape": "H21-N1-C2-C3 164°; C2-C3-C4-O5 131°; C3-C4-C6-S7 175°; C4-C6-S7-N8 -53°; C6-S7-N8-H27 -142°; N1 on C2 equatorial; C4 on C3 equatorial; F12 on C11 axial; Br15 on C14 axial; C16 on C14 equatorial; C19 on C20 equatorial; C13 on C14 equatorial; Br15 on C14 axial; C2 on C20 equatorial", "relative_energy_ev": 0.093}

N[C@H]1[C@H](C(=O)CS(N)(=O)=O)[C@@H](F)C[C@]2(Br)CSCC[C@H]12

{"conformer": "1", "shape": "H21-N1-C2-C3 69°; C2-C3-C4-O5 -53°; C3-C4-C6-S7 -79°; C4-C6-S7-N8 69°; C6-S7-N8-H27 136°; hydrogen bond N8-H···N1 2.13 Å", "relative_energy_ev": 0.000}
{"conformer": "2", "shape": "H21-N1-C2-C3 70°; C2-C3-C4-O5 -53°; C3-C4-C6-S7 -82°; C4-C6-S7-N8 68°; C6-S7-N8-H27 135°; hydrogen bond N8-H···N1 2.10 Å", "relative_energy_ev": 0.035}
{"conformer": "3", "shape": "H21-N1-C2-C3 73°; C2-C3-C4-O5 -50°; C3-C4-C6-S7 -73°; C4-C6-S7-N8 -176°; C6-S7-N8-H27 -118°", "relative_energy_ev": 0.062}
{"conformer": "4", "shape": "H21-N1-C2-C3 72°; C2-C3-C4-O5 -38°; C3-C4-C6-S7 -80°; C4-C6-S7-N8 -64°; C6-S7-N8-H27 127°", "relative_energy_ev": 0.095}